Computed proton affinities (isolated molecules, 298.15 K, machine-learned potential, ±2 kJ/mol)

O=C(CC1Cc2ncncc2N1)c1cccnc1

ion formed	atom	proton affinity (kJ/mol)
O=C(CC1Cc2nc[nH+]cc2N1)c1cccnc1	N	950.6
O=C(CC1Cc2[nH+]cncc2N1)c1cccnc1	N	938.3
O=C(CC1Cc2ncncc2N1)c1ccc[nH+]c1	N	927.1
O=C(CC1Cc2ncncc2[NH2+]1)c1cccnc1	N	904.7

NCCNc1cccc(N)c1

ion formed	atom	proton affinity (kJ/mol)
NCC[NH2+]c1cccc(N)c1	N	964.3
Nc1cccc(NCC[NH3+])c1	N	947.3
NCCNc1cccc([NH3+])c1	N	915.0

O=C(O)C1CCC(CCl)CC1

ion formed	atom	proton affinity (kJ/mol)
OC(=[OH+])C1CCC(CCl)CC1	O	824.3

CC(C)(C)CS(=O)(=O)NCC#N

ion formed	atom	proton affinity (kJ/mol)
CC(C)(C)CS(=O)(=[OH+])NCC#N	O	796.9
CC(C)(C)CS(=O)(=O)NCC#[NH+]	N	789.5

CN(C)CC(O)C(O)F

ion formed	atom	proton affinity (kJ/mol)
C[NH+](C)CC(O)C(O)F	N	957.7

O=S(=O)(c1ccc2ccccc2c1)C1CSN(C=NO)C1

ion formed	atom	proton affinity (kJ/mol)
O=S(=O)(c1ccc2ccccc2c1)C1CSN(C=[NH+]O)C1	N	938.8
O=S(=O)(c1ccc2ccccc2c1)C1CSN(C=N[OH2+])C1	O	852.2
O=S(=O)(c1ccc2ccccc2c1)C1C[SH+]N(C=NO)C1	S	841.2